## Conformers (calculated, isolated molecules, atoms numbered as in the SMILES, hydrogens last, from a machine-learned potential, ±0.004 eV)

### CC(=O)C/C=N\OC(=O)CBr

conformer: shape | ΔE (eV)
1: C1-C2-C4-C5 -177°; C2-C4-C5-N6 180°; C5-N6-O7-C8 -175°; N6-O7-C8-O9 -175°; O7-C8-C10-Br11 76° | 0.000
2: C1-C2-C4-C5 -179°; C2-C4-C5-N6 174°; C5-N6-O7-C8 -177°; N6-O7-C8-O9 180°; O7-C8-C10-Br11 179° | 0.021
3: C1-C2-C4-C5 -73°; C2-C4-C5-N6 95°; C5-N6-O7-C8 -170°; N6-O7-C8-O9 -172°; O7-C8-C10-Br11 73° | 0.025
4: C1-C2-C4-C5 89°; C2-C4-C5-N6 -97°; C5-N6-O7-C8 -172°; N6-O7-C8-O9 -172°; O7-C8-C10-Br11 73° | 0.049

### CC(=O)C/C=N/OC(=O)CC(=O)O

1: C1-C2-C4-C5 -175°; C2-C4-C5-N6 -105°; C5-N6-O7-C8 -143°; N6-O7-C8-O9 -176°; O7-C8-C10-C11 52°; hydrogen bond O13-H···O3 2.20 Å | 0.000
2: C1-C2-C4-C5 76°; C2-C4-C5-N6 -108°; C5-N6-O7-C8 -170°; N6-O7-C8-O9 -179°; O7-C8-C10-C11 65° | 0.023
3: C1-C2-C4-C5 -175°; C2-C4-C5-N6 121°; C5-N6-O7-C8 174°; N6-O7-C8-O9 179°; O7-C8-C10-C11 -60° | 0.032
4: C1-C2-C4-C5 -173°; C2-C4-C5-N6 124°; C5-N6-O7-C8 178°; N6-O7-C8-O9 178°; O7-C8-C10-C11 63° | 0.035
5: C1-C2-C4-C5 -177°; C2-C4-C5-N6 124°; C5-N6-O7-C8 176°; N6-O7-C8-O9 180°; O7-C8-C10-C11 -180°; hydrogen bond O13-H···O9 1.73 Å | 0.035

### CC(=O)C/C=N\OC(=O)CCC(C)=O

1: C1-C2-C4-C5 42°; C2-C4-C5-N6 58°; C5-N6-O7-C8 -169°; N6-O7-C8-O9 4°; O7-C8-C10-C11 -36° | 0.000
2: C1-C2-C4-C5 -177°; C2-C4-C5-N6 177°; C5-N6-O7-C8 177°; N6-O7-C8-O9 179°; O7-C8-C10-C11 -177° | 0.010
3: C1-C2-C4-C5 179°; C2-C4-C5-N6 82°; C5-N6-O7-C8 163°; N6-O7-C8-O9 -7°; O7-C8-C10-C11 -51° | 0.019
4: C1-C2-C4-C5 39°; C2-C4-C5-N6 55°; C5-N6-O7-C8 -166°; N6-O7-C8-O9 0°; O7-C8-C10-C11 -150° | 0.031
5: C1-C2-C4-C5 180°; C2-C4-C5-N6 -178°; C5-N6-O7-C8 -178°; N6-O7-C8-O9 0°; O7-C8-C10-C11 -177° | 0.058